## Calculated conformers (isolated molecules, atoms numbered as in the SMILES, hydrogens last, machine-learned potential, ±0.1 kcal/mol)

### CS(=O)(=O)[C@@H]1O[C@@H]1c1ccc(N)cc1

| conformer | shape | relative energy (kcal/mol) |
| --- | --- | --- |
| 1 | C1-S2-C5-O6 27°; O6-C7-C8-C9 42°; C10-C11-N12-H22 -157° | 0.00 |
| 2 | C1-S2-C5-O6 123°; O6-C7-C8-C9 -7°; C10-C11-N12-H22 157° | 0.63 |
| 3 | C1-S2-C5-O6 -69°; O6-C7-C8-C9 4°; C10-C11-N12-H22 -156° | 1.13 |

### CS(=O)(=O)[C@@H]1O[C@H]1c1ccc(N)cc1

| conformer | shape | relative energy (kcal/mol) |
| --- | --- | --- |
| 1 | C1-S2-C5-O6 -61°; O6-C7-C8-C9 22°; C10-C11-N12-H22 -158° | 0.00 |
| 2 | C1-S2-C5-O6 -61°; O6-C7-C8-C9 21°; C10-C11-N12-H22 157° | 0.01 |
| 3 | C1-S2-C5-O6 -61°; O6-C7-C8-C9 109°; C10-C11-N12-H22 -157° | 1.91 |
| 4 | C1-S2-C5-O6 162°; O6-C7-C8-C9 -157°; C10-C11-N12-H22 26° | 2.68 |

### COCC/N=C/C(C)C

| conformer | shape | relative energy (kcal/mol) |
| --- | --- | --- |
| 1 | C1-O2-C3-C4 177°; O2-C3-C4-N5 -69°; C3-C4-N5-C6 109°; N5-C6-C7-C8 116° | 0.00 |
| 2 | C1-O2-C3-C4 176°; O2-C3-C4-N5 -69°; C3-C4-N5-C6 115°; N5-C6-C7-C8 121° | 0.03 |
| 3 | C1-O2-C3-C4 -179°; O2-C3-C4-N5 -176°; C3-C4-N5-C6 -122°; N5-C6-C7-C8 117° | 0.64 |
| 4 | C1-O2-C3-C4 -79°; O2-C3-C4-N5 -180°; C3-C4-N5-C6 121°; N5-C6-C7-C8 122° | 1.83 |
| 5 | C1-O2-C3-C4 75°; O2-C3-C4-N5 172°; C3-C4-N5-C6 114°; N5-C6-C7-C8 114° | 1.99 |

### COCC/N=C\C(C)C

| conformer | shape | relative energy (kcal/mol) |
| --- | --- | --- |
| 1 | C1-O2-C3-C4 -180°; O2-C3-C4-N5 -180°; C3-C4-N5-C6 -180°; N5-C6-C7-C8 119° | 0.00 |
| 2 | C1-O2-C3-C4 179°; O2-C3-C4-N5 -180°; C3-C4-N5-C6 140°; N5-C6-C7-C8 -89° | 0.29 |
| 3 | C1-O2-C3-C4 -179°; O2-C3-C4-N5 175°; C3-C4-N5-C6 94°; N5-C6-C7-C8 103° | 0.44 |

### c1cc(OCc2cn[nH]c2)no1

| conformer | shape | relative energy (kcal/mol) |
| --- | --- | --- |
| 1 | C2-C3-O4-C5 178°; C3-O4-C5-C6 -79°; O4-C5-C6-C7 -88° | 0.00 |
| 2 | C2-C3-O4-C5 -177°; C3-O4-C5-C6 79°; O4-C5-C6-C7 -91° | 0.93 |
| 3 | C2-C3-O4-C5 -180°; C3-O4-C5-C6 -179°; O4-C5-C6-C7 86° | 1.13 |
| 4 | C2-C3-O4-C5 7°; C3-O4-C5-C6 69°; O4-C5-C6-C7 -147° | 4.60 |
| 5 | C2-C3-O4-C5 4°; C3-O4-C5-C6 177°; O4-C5-C6-C7 151° | 5.42 |

### C=C[C@@H]1[C@@H](CSc2cnnc3ccccc23)C[C@@H](C)[C@H]1N

| conformer | shape | relative energy (kcal/mol) |
| --- | --- | --- |
| 1 | C1-C2-C3-C4 -132°; C3-C4-C5-S6 62°; C4-C5-S6-C7 -90°; C5-S6-C7-C8 -52°; C18-C20-N21-H41 -177° | 0.00 |
| 2 | C1-C2-C3-C4 -123°; C3-C4-C5-S6 -171°; C4-C5-S6-C7 73°; C5-S6-C7-C8 10°; C18-C20-N21-H41 172° | 0.19 |
| 3 | C1-C2-C3-C4 -114°; C3-C4-C5-S6 75°; C4-C5-S6-C7 -78°; C5-S6-C7-C8 116°; C18-C20-N21-H41 171° | 1.63 |
| 4 | C1-C2-C3-C4 12°; C3-C4-C5-S6 -178°; C4-C5-S6-C7 64°; C5-S6-C7-C8 62°; C18-C20-N21-H41 -172° | 2.61 |
| 5 | C1-C2-C3-C4 -120°; C3-C4-C5-S6 77°; C4-C5-S6-C7 -76°; C5-S6-C7-C8 -60°; C18-C20-N21-H41 -177° | 2.62 |